Bond dissociation enthalpy by substituent (calculated, gas phase, 298.15 K, machine-learned potential, ±0.02 eV):

substituent	molecule	product	bond dissociation enthalpy (eV)
acetamido	CC(=O)NCC(C)(C)OC(C)=O	C[C](CNC(C)=O)OC(C)=O + [CH3]	3.883
carboxy	CC(=O)OC(C)(C)CC(=O)O	C[C](CC(=O)O)OC(C)=O + [CH3]	3.819
carbamoyl	CC(=O)OC(C)(C)CC(N)=O	C[C](CC(N)=O)OC(C)=O + [CH3]	3.802
methoxycarbonyl	COC(=O)CC(C)(C)OC(C)=O	COC(=O)C[C](C)OC(C)=O + [CH3]	3.851
methylthio	CSCC(C)(C)OC(C)=O	CSC[C](C)OC(C)=O + [CH3]	3.780
chloro	CC(=O)OC(C)(C)CCl	C[C](CCl)OC(C)=O + [CH3]	3.786
H	CC(=O)OC(C)(C)C	C[C](C)OC(C)=O + [CH3]	3.860
phenyl	CC(=O)OC(C)(C)Cc1ccccc1	C[C](Cc1ccccc1)OC(C)=O + [CH3]	3.856
vinyl	C=CCC(C)(C)OC(C)=O	C=CC[C](C)OC(C)=O + [CH3]	3.888
methyl	CCC(C)(C)OC(C)=O	CC[C](C)OC(C)=O + [CH3]	3.846
methoxy	COCC(C)(C)OC(C)=O	COC[C](C)OC(C)=O + [CH3]	3.893
methylsulfonyl	CC(=O)OC(C)(C)CS(C)(=O)=O	C[C](CS(C)(=O)=O)OC(C)=O + [CH3]	3.727

substituent	molecule	product	bond dissociation enthalpy (eV)
chloro	CCCCCCCl	CCC[CH]CCCl + [H]	4.299
acetamido	CCCCCCNC(C)=O	CCC[CH]CCNC(C)=O + [H]	4.286
phenyl	CCCCCCc1ccccc1	CCC[CH]CCc1ccccc1 + [H]	4.289
acetoxy	CCCCCCOC(C)=O	CCC[CH]CCOC(C)=O + [H]	4.309
benzyl	CCCCCCCc1ccccc1	CCC[CH]CCCc1ccccc1 + [H]	4.285
cyano	CCCCCCC#N	CCC[CH]CCC#N + [H]	4.305
ethyl	CCCCCCCC	CCC[CH]CCCC + [H]	4.277
amino	CCCCCCN	CCC[CH]CCN + [H]	4.276
methyl	CCCCCCC	CCC[CH]CCC + [H]	4.287
methylsulfonyl	CCCCCCS(C)(=O)=O	CCC[CH]CCS(C)(=O)=O + [H]	4.305
aminomethyl	CCCCCCCN	CCC[CH]CCCN + [H]	4.290
tert-butyl	CCCCCCC(C)(C)C	CCC[CH]CCC(C)(C)C + [H]	4.290